Deprotonation enthalpies, computed (gas phase, 298.15 K, ±1.8 kJ/mol):

CN(C)CC=NO

{"ion_formed": "CN(C)CC=N[O-]", "atom": "O", "deprotonation_enthalpy_kj_per_mol": 1513.2}

C#CCC(F)OC(C)=O

{"ion_formed": "C#CCC(F)OC([CH2-])=O", "atom": "C", "deprotonation_enthalpy_kj_per_mol": 1514.4}
{"ion_formed": "[C-]#CCC(F)OC(C)=O", "atom": "C", "deprotonation_enthalpy_kj_per_mol": 1553.8}

CSC(N)C1CN1

{"ion_formed": "CSC(N)C1C[N-]1", "atom": "N", "deprotonation_enthalpy_kj_per_mol": 1574.8}